# Proton affinities, computed (gas phase, 298.15 K, ±0.02 eV)

## CCc1nccc(O)n1

| ion formed | atom | proton affinity (eV) |
| --- | --- | --- |
| CCc1nc(O)cc[nH+]1 | N | 9.672 |
| CCc1nccc(O)[nH+]1 | N | 9.317 |
| CCc1nccc([OH2+])n1 | O | 7.363 |

## CCc1ncccn1

| ion formed | atom | proton affinity (eV) |
| --- | --- | --- |
| CCc1nccc[nH+]1 | N | 9.490 |

## CN(C)c1ccncn1

| ion formed | atom | proton affinity (eV) |
| --- | --- | --- |
| CN(C)c1cc[nH+]cn1 | N | 10.139 |
| CN(C)c1ccnc[nH+]1 | N | 9.746 |
| C[NH+](C)c1ccncn1 | N | 9.215 |

## CN(C)c1ncccn1

| ion formed | atom | proton affinity (eV) |
| --- | --- | --- |
| CN(C)c1nccc[nH+]1 | N | 9.816 |
| C[NH+](C)c1ncccn1 | N | 9.506 |

## COCc1ncccn1

| ion formed | atom | proton affinity (eV) |
| --- | --- | --- |
| COCc1nccc[nH+]1 | N | 9.796 |

## COc1ccnc(N)n1

| ion formed | atom | proton affinity (eV) |
| --- | --- | --- |
| COc1cc[nH+]c(N)n1 | N | 9.845 |
| COc1ccnc(N)[nH+]1 | N | 9.540 |
| COc1ccnc([NH3+])n1 | N | 8.950 |
| C[OH+]c1ccnc(N)n1 | O | 7.950 |